Conformers (computed, isolated molecules, atoms numbered as in the SMILES, hydrogens last, ±0.1 kcal/mol):

**C#Cc1nscc1O[C@@H]1CNc2ccsc2[C@H](Cc2ccco2)C1**

{"conformer": "1", "shape": "C6-C7-O8-C9 115°; C7-O8-C9-C10 -93°; C16-C17-C18-C19 167°; C17-C18-C19-C20 110°", "relative_energy_kcal_per_mol": 0.00}
{"conformer": "2", "shape": "C6-C7-O8-C9 -3°; C7-O8-C9-C10 -79°; C16-C17-C18-C19 175°; C17-C18-C19-C20 122°", "relative_energy_kcal_per_mol": 0.44}
{"conformer": "3", "shape": "C6-C7-O8-C9 -142°; C7-O8-C9-C10 176°; C16-C17-C18-C19 173°; C17-C18-C19-C20 108°", "relative_energy_kcal_per_mol": 1.17}
{"conformer": "4", "shape": "C6-C7-O8-C9 4°; C7-O8-C9-C10 -157°; C16-C17-C18-C19 68°; C17-C18-C19-C20 -128°", "relative_energy_kcal_per_mol": 1.85}
{"conformer": "5", "shape": "C6-C7-O8-C9 6°; C7-O8-C9-C10 -160°; C16-C17-C18-C19 -79°; C17-C18-C19-C20 93°", "relative_energy_kcal_per_mol": 2.08}

**C#Cc1oc(CN)c(SC)c1NC(=O)[C@@]12CCCC[C@H]1CCC2**

{"conformer": "1", "shape": "O4-C5-C6-N7 62°; C5-C6-N7-H27 58°; C5-C8-S9-C10 106°; C8-C11-N12-C13 140°; C11-N12-C13-O14 5°; C13 on C15 axial; C23 on C15 equatorial; C21 on C20 equatorial", "relative_energy_kcal_per_mol": 0.00}
{"conformer": "2", "shape": "O4-C5-C6-N7 -58°; C5-C6-N7-H27 179°; C5-C8-S9-C10 87°; C8-C11-N12-C13 64°; C11-N12-C13-O14 0°; C13 on C15 axial; C23 on C15 equatorial; C21 on C20 equatorial", "relative_energy_kcal_per_mol": 0.90}
{"conformer": "3", "shape": "O4-C5-C6-N7 65°; C5-C6-N7-H27 -62°; C5-C8-S9-C10 -105°; C8-C11-N12-C13 -130°; C11-N12-C13-O14 -5°; C13 on C15 axial; C23 on C15 equatorial; C21 on C20 equatorial", "relative_energy_kcal_per_mol": 1.01}
{"conformer": "4", "shape": "O4-C5-C6-N7 -65°; C5-C6-N7-H27 59°; C5-C8-S9-C10 87°; C8-C11-N12-C13 -137°; C11-N12-C13-O14 -10°; C13 on C15 axial; C23 on C15 equatorial; C21 on C20 equatorial", "relative_energy_kcal_per_mol": 1.02}